Bond lengths and angles (calculated, gas phase, atoms numbered as in the SMILES, hydrogens last)

**C=C(C)C/C=C/S(C)(=O)=O**

| bond | length (Å) |
| --- | --- |
| C1=C2 | 1.334 |
| C2-C3 | 1.500 |
| C2-C4 | 1.504 |
| C4-C5 | 1.502 |
| C5=C6 | 1.331 |
| C6-S7 | 1.751 |
| S7-C8 | 1.766 |
| S7=O9 | 1.434 |
| S7=O10 | 1.434 |

| angle | value (degrees) |
| --- | --- |
| C1-C2-C3 | 122.5 |
| C1-C2-C4 | 121.3 |
| C3-C2-C4 | 116.2 |
| C2-C4-C5 | 114.6 |
| C4-C5-C6 | 124.8 |
| C5-C6-S7 | 120.2 |
| C6-S7-C8 | 103.4 |
| C6-S7-O9 | 108.8 |
| C6-S7-O10 | 107.5 |
| C8-S7-O9 | 107.9 |
| C8-S7-O10 | 107.5 |
| O9-S7-O10 | 120.3 |

**C=C(C)C/C=C\S(C)(=O)=O**

| bond | length (Å) |
| --- | --- |
| C1=C2 | 1.335 |
| C2-C3 | 1.499 |
| C2-C4 | 1.511 |
| C4-C5 | 1.494 |
| C5=C6 | 1.335 |
| C6-S7 | 1.763 |
| S7-C8 | 1.767 |
| S7=O9 | 1.433 |
| S7=O10 | 1.435 |

| angle | value (degrees) |
| --- | --- |
| C1-C2-C3 | 122.3 |
| C1-C2-C4 | 123.3 |
| C3-C2-C4 | 114.4 |
| C2-C4-C5 | 114.1 |
| C4-C5-C6 | 127.8 |
| C5-C6-S7 | 125.2 |
| C6-S7-C8 | 103.6 |
| C6-S7-O9 | 106.4 |
| C6-S7-O10 | 110.0 |
| C8-S7-O9 | 108.1 |
| C8-S7-O10 | 107.4 |
| O9-S7-O10 | 120.1 |